(NaI)14 clusters by shape (from a machine-learned potential, ±1.7 kJ/mol), calculated:

| shape | neighbours per atom | length × width × height (Å) | energy above the lowest of the shapes tried (kJ/mol) |
| --- | --- | --- | --- |
| hollow cage | 3.0 | 12.8 × 8.8 × 6.6 | 114 |
| irregular | 3.7 | 11.6 × 8.9 × 3.8 | 0 |

Lowest (Å):
atom,x,y,z
I,-1.679,0.064,7.116
Na,1.331,0.063,6.587
Na,-1.259,-2.451,5.598
I,1.730,-2.735,5.648
Na,-1.415,2.082,4.943
I,1.561,2.538,4.954
I,-1.861,-3.042,2.723
I,-1.972,1.777,2.009
Na,-1.559,-0.960,0.377
Na,1.374,-3.129,2.690
Na,-1.248,-5.159,0.668
I,1.696,-5.423,0.737
Na,1.166,1.819,2.076
I,1.623,-0.837,0.581
Na,-1.485,3.462,-0.559
I,1.640,3.629,-0.317
I,-1.587,0.847,-2.172
I,-1.811,5.178,-3.072
Na,-1.318,2.619,-4.708
I,-1.685,-3.440,-1.738
Na,-1.169,-1.522,-4.078
Na,1.414,-3.289,-1.385
Na,1.575,1.008,-2.099
I,1.972,-1.617,-3.879
Na,1.132,5.070,-2.894
I,1.872,2.837,-4.748
I,-1.454,0.177,-6.583
Na,1.469,0.245,-6.182